Isomers (calculated, gas phase, 298.15 K, ±0.011 eV)

**C11H13N3O3S2**

isomer,ΔH relative to the lowest isomer listed (eV)
CS[C@H]1OCC[C@H](C(=O)c2nccc(NC=O)n2)S1,0.000
CS[C@H]1OCC[C@@H](C(=O)c2nccc(NC=O)n2)S1,0.040

**C6H7N3O4S**

isomer,ΔH relative to the lowest isomer listed (eV)
CS(=O)(=O)/C(=N\OC=O)c1cc[nH]n1,0.145
CS(=O)(=O)/C(=N/OC=O)c1cc[nH]n1,0.000

**C6H9BrO2**

isomer,ΔH relative to the lowest isomer listed (eV)
O=C[C@H](Br)/C=C/CCO,0.009
O=C[C@H](Br)/C=C\CCO,0.000

**C14H16N2O**

isomer,ΔH relative to the lowest isomer listed (eV)
O/N=C\[C@H]1CCCC[C@H]1C#Cc1ccncc1,0.067
O/N=C\[C@H]1CCCC[C@@H]1C#Cc1ccncc1,0.015
O/N=C/[C@H]1CCCC[C@@H]1C#Cc1ccncc1,0.000
O/N=C/[C@H]1CCCC[C@H]1C#Cc1ccncc1,0.053